**Reaction thermochemistry, calculated (gas phase, 298.15 K, ±0.6 kcal/mol)**

reaction: type | reaction enthalpy (kcal/mol)
- Clc1cnnc2c1CC2 + Cl (hydrogen chloride) → c1cc2c(nn1)CC2 + ClCl (chlorine): reverse of the chlorination of the aromatic ring | 29.1
- Clc1cc2c(nn1)CC2 + Cl (hydrogen chloride) → c1cc2c(nn1)CC2 + ClCl (chlorine): reverse of the chlorination of the aromatic ring | 29.3
- ClC1Cc2ccnnc21 + Cl (hydrogen chloride) → c1cc2c(nn1)CC2 + ClCl (chlorine): reverse of the chlorination of a saturated carbon | 27.4
- O=[N+]([O-])c1cc2c(nn1)CC2 + O (water) → c1cc2c(nn1)CC2 + O[N+](=O)[O-] (nitric acid): reverse of the nitration of the aromatic ring with nitric acid | 26.3
- Clc1cnnc2c1CCC2 + Cl (hydrogen chloride) → c1cc2c(nn1)CCC2 + ClCl (chlorine): reverse of the chlorination of the aromatic ring | 29.6
- ClC1CCc2ccnnc21 + Cl (hydrogen chloride) → c1cc2c(nn1)CCC2 + ClCl (chlorine): reverse of the chlorination of a saturated carbon | 29.0
- ClC1Cc2ccnnc2C1 + Cl (hydrogen chloride) → c1cc2c(nn1)CCC2 + ClCl (chlorine): reverse of the chlorination of a saturated carbon | 30.0
- O=[N+]([O-])c1cc2c(nn1)CCC2 + O (water) → c1cc2c(nn1)CCC2 + O[N+](=O)[O-] (nitric acid): reverse of the nitration of the aromatic ring with nitric acid | 26.6